Calculated heats of reaction (gas phase, 298.15 K, machine-learned potential, ±0.02 eV)

reaction,type,heat of reaction (eV)
NCN1CCN=N1 + chlorine (ClCl) → NC(Cl)N1CCN=N1 + hydrogen chloride (Cl),chlorination of a saturated carbon,-1.489
NCN1CCN=N1 + chlorine (ClCl) → NCN1N=NCC1Cl + hydrogen chloride (Cl),chlorination of a saturated carbon,-1.388
NN1CCN=N1 + chlorine (ClCl) → NN1CC(Cl)N=N1 + hydrogen chloride (Cl),chlorination of a saturated carbon,-1.200
NN1CCN=N1 + chlorine (ClCl) → NN1N=NCC1Cl + hydrogen chloride (Cl),chlorination of a saturated carbon,-1.393
O=C(O)CC1CN=NN1 + chlorine (ClCl) → O=C(O)C(Cl)C1CN=NN1 + hydrogen chloride (Cl),chlorination of a saturated carbon,-1.029
O=C(O)CC1CN=NN1 + methylamine (CN) → CNC(=O)CC1CN=NN1 + water (O),condensation of the acid with methylamine,-0.318
O=C(O)CC1CN=NN1 → CC1CN=NN1 + carbon dioxide (O=C=O),loss of carbon dioxide,-0.280
O=C(O)CC1CN=NN1 + methane (C) → CCC1CN=NN1 + formic acid (O=CO),exchange of groups with methane,0.440
O=C(O)CN1CCN=N1 + methane (C) → acetic acid (CC(=O)O) + CN1CCN=N1,exchange of groups with methane,0.058
O=C(O)CN1CCN=N1 + methane (C) → CCN1CCN=N1 + formic acid (O=CO),exchange of groups with methane,0.306
O=C(O)CN1CCN=N1 → CN1CCN=N1 + carbon dioxide (O=C=O),loss of carbon dioxide,-0.336
O=C(O)CN1CCN=N1 + methanol (CO) → COC(=O)CN1CCN=N1 + water (O),esterification with methanol,-0.222
O=[N+]([O-])N1CCN=N1 + chlorine (ClCl) → O=[N+]([O-])N1CC(Cl)N=N1 + hydrogen chloride (Cl),chlorination of a saturated carbon,-1.111
O=[N+]([O-])N1CCN=N1 + chlorine (ClCl) → O=[N+]([O-])N1N=NCC1Cl + hydrogen chloride (Cl),chlorination of a saturated carbon,-1.177
OB(O)N1CCN=N1 + chlorine (ClCl) → OB(O)N1N=NCC1Cl + hydrogen chloride (Cl),chlorination of a saturated carbon,-1.630
OB(O)N1CCN=N1 + chlorine (ClCl) → OB(O)N1CC(Cl)N=N1 + hydrogen chloride (Cl),chlorination of a saturated carbon,-1.517
[SiH3]C1CN=NN1 + chlorine (ClCl) → [SiH3]C1NN=NC1Cl + hydrogen chloride (Cl),chlorination of a saturated carbon,-1.238
[SiH3]C1CN=NN1 + chlorine (ClCl) → [SiH3]C1(Cl)CN=NN1 + hydrogen chloride (Cl),chlorination of a saturated carbon,-1.451
BrC1CN1 → C1=CN1 + hydrogen bromide (Br),loss of hydrogen bromide,2.354
BrC1CN1 + hydrogen chloride (Cl) → ClC1CN1 + hydrogen bromide (Br),exchange of bromine for chlorine,0.056
BrC1CN1 + ammonia (N) → NC1CN1 + hydrogen bromide (Br),exchange of bromine for amino,0.000
BrC1CN1 + chlorine (ClCl) → ClC1(Br)CN1 + hydrogen chloride (Cl),chlorination of a saturated carbon,-1.123
C1CC(C2CN2)C1 + chlorine (ClCl) → ClC1(C2CCC2)CN1 + hydrogen chloride (Cl),chlorination of a saturated carbon,-1.429
C1CC(C2CN2)C1 + hydrogen ([H][H]) → CCC(C)C1CN1,opening of the four-membered ring with hydrogen,-1.551
C1CC(C2CN2)C1 + hydrogen ([H][H]) → CCCCC1CN1,opening of the four-membered ring with hydrogen,-1.487
C1CC(C2CN2)C1 + chlorine (ClCl) → ClC1CC(C2CN2)C1 + hydrogen chloride (Cl),chlorination of a saturated carbon,-1.419
C1CC1C1CN1 + hydrogen ([H][H]) → CC(C)C1CN1,opening of the three-membered ring with hydrogen,-1.630
C1CC1C1CN1 + chlorine (ClCl) → ClC1(C2CN2)CC1 + hydrogen chloride (Cl),chlorination of a saturated carbon,-1.315
C1CC1C1CN1 + hydrogen ([H][H]) → CCCC1CN1,opening of the three-membered ring with hydrogen,-1.546
C1CC1C1CN1 + chlorine (ClCl) → ClC1NC1C1CC1 + hydrogen chloride (Cl),chlorination of a saturated carbon,-1.317
C1NC1C1CO1 + chlorine (ClCl) → ClC1(C2CO2)CN1 + hydrogen chloride (Cl),chlorination of a saturated carbon,-1.323
C1NC1C1CO1 + chlorine (ClCl) → ClC1NC1C1CO1 + hydrogen chloride (Cl),chlorination of a saturated carbon,-1.281
C1NC1C1CO1 + water (O) → OCC(O)C1CN1,opening of the epoxide with water,-1.045
C=C(C)C1CN1 + bromine (BrBr) → CC(Br)(CBr)C1CN1,addition of bromine to the C=C bond,-1.225
C=C(C)C1CN1 + hydrogen bromide (Br) → CC(CBr)C1CN1,addition of hydrogen bromide to the C=C bond,-0.679
C=C(C)C1CN1 + hydrogen ([H][H]) → CC(C)C1CN1,hydrogenation of the C=C bond,-1.255
C=C(C)C1CN1 + hydrogen chloride (Cl) → CC(C)(Cl)C1CN1,addition of hydrogen chloride to the C=C bond,-0.763